# Calculated conformers (isolated molecules, atoms numbered as in the SMILES, hydrogens last, ±0.1 kcal/mol)

## Cc1ccc(C[C@@H](C(=O)O)c2ccccc2)cc1

conformer	shape	energy above the lowest (kcal/mol)
1	C4-C5-C6-C7 96°; C5-C6-C7-C8 177°; C6-C7-C8-O9 32°; C7-C8-O10-H27 -177°; C6-C7-C11-C12 104°	0.00
2	C4-C5-C6-C7 92°; C5-C6-C7-C8 175°; C6-C7-C8-O9 30°; C7-C8-O10-H27 -177°; C6-C7-C11-C12 -71°	0.00
3	C4-C5-C6-C7 81°; C5-C6-C7-C8 66°; C6-C7-C8-O9 37°; C7-C8-O10-H27 -177°; C6-C7-C11-C12 -67°	0.06
4	C4-C5-C6-C7 90°; C5-C6-C7-C8 169°; C6-C7-C8-O9 -133°; C7-C8-O10-H27 179°; C6-C7-C11-C12 113°	1.26

## NN[C@@H]1CC[C@H]2CCC[C@@H](CO)[C@@H]2CSC1

conformer	shape	energy above the lowest (kcal/mol)
1	H17-N1-N2-C3 -153°; N1-N2-C3-C4 -61°; C9-C10-C11-O12 68°; C10-C11-O12-H35 74°; C5 on C6 equatorial; C11 on C10 equatorial; C14 on C13 equatorial	0.00
2	H17-N1-N2-C3 88°; N1-N2-C3-C4 -60°; C9-C10-C11-O12 -149°; C10-C11-O12-H35 -179°; C5 on C6 equatorial; C11 on C10 equatorial; C14 on C13 equatorial	0.84
3	H17-N1-N2-C3 -153°; N1-N2-C3-C4 -60°; C9-C10-C11-O12 -60°; C10-C11-O12-H35 -70°; C5 on C6 equatorial; C11 on C10 equatorial; C14 on C13 equatorial	1.22
4	H17-N1-N2-C3 29°; N1-N2-C3-C4 -168°; C9-C10-C11-O12 -65°; C10-C11-O12-H35 67°; C5 on C6 equatorial; C11 on C10 equatorial; C14 on C13 equatorial	1.50
5	H17-N1-N2-C3 29°; N1-N2-C3-C4 -167°; C9-C10-C11-O12 61°; C10-C11-O12-H35 -73°; C5 on C6 equatorial; C11 on C10 equatorial; C14 on C13 equatorial	1.91

## COc1cc(N)cc(P(C)C)c1

conformer	shape	energy above the lowest (kcal/mol)
1	C1-O2-C3-C4 -179°; C4-C5-N6-H17 -26°; C7-C8-P9-C10 -131°	0.00
2	C1-O2-C3-C4 180°; C4-C5-N6-H17 156°; C7-C8-P9-C10 49°	0.18
3	C1-O2-C3-C4 180°; C4-C5-N6-H17 156°; C7-C8-P9-C10 -9°	0.18
4	C1-O2-C3-C4 0°; C4-C5-N6-H17 -28°; C7-C8-P9-C10 174°	0.38
5	C1-O2-C3-C4 1°; C4-C5-N6-H17 158°; C7-C8-P9-C10 131°	0.43

## CN(C)CNC(=O)[C@@H](N)S(C)(=O)=O

conformer	shape	energy above the lowest (kcal/mol)
1	C1-N2-C4-N5 -63°; N2-C4-N5-C6 98°; C4-N5-C6-O7 4°; N5-C6-C8-N9 8°; C6-C8-N9-H24 -167°	0.00
2	C1-N2-C4-N5 -70°; N2-C4-N5-C6 110°; C4-N5-C6-O7 8°; N5-C6-C8-N9 7°; C6-C8-N9-H24 -168°	0.72
3	C1-N2-C4-N5 70°; N2-C4-N5-C6 -108°; C4-N5-C6-O7 -2°; N5-C6-C8-N9 8°; C6-C8-N9-H24 -166°	1.36
4	C1-N2-C4-N5 168°; N2-C4-N5-C6 112°; C4-N5-C6-O7 0°; N5-C6-C8-N9 162°; C6-C8-N9-H24 157°	1.84
5	C1-N2-C4-N5 -69°; N2-C4-N5-C6 111°; C4-N5-C6-O7 -3°; N5-C6-C8-N9 -174°; C6-C8-N9-H24 -73°; hydrogen bond N5-H···O12 2.07 Å	2.91